## Conformers (computed, gas phase, atoms numbered as in the SMILES, hydrogens last, ±0.4 kJ/mol)

### NCc1cocc1C1CC1

conformer,shape,ΔE (kJ/mol)
1,H11-N1-C2-C3 -57°; N1-C2-C3-C4 111°; C6-C7-C8-C9 -90°,0.0
2,H11-N1-C2-C3 -62°; N1-C2-C3-C4 116°; C6-C7-C8-C9 22°,0.4
3,H11-N1-C2-C3 53°; N1-C2-C3-C4 -112°; C6-C7-C8-C9 -106°,1.7
4,H11-N1-C2-C3 -176°; N1-C2-C3-C4 13°; C6-C7-C8-C9 -99°,2.6
5,H11-N1-C2-C3 -61°; N1-C2-C3-C4 110°; C6-C7-C8-C9 -22°,4.5

### CSCc1cnoc1F

conformer,shape,ΔE (kJ/mol)
1,C1-S2-C3-C4 63°; S2-C3-C4-C5 66°,0.0
2,C1-S2-C3-C4 -63°; S2-C3-C4-C5 97°,4.3
3,C1-S2-C3-C4 -177°; S2-C3-C4-C5 69°,5.2

### N#Cc1ccc(C[C@@H](CO)C(F)F)cc1

conformer,shape,ΔE (kJ/mol)
1,C5-C6-C7-C8 -100°; C6-C7-C8-C9 60°; C7-C8-C9-O10 57°; C8-C9-O10-H23 172°; C7-C8-C11-F12 59°,0.0
2,C5-C6-C7-C8 -75°; C6-C7-C8-C9 176°; C7-C8-C9-O10 51°; C8-C9-O10-H23 64°; C7-C8-C11-F12 177°,5.1
3,C5-C6-C7-C8 106°; C6-C7-C8-C9 174°; C7-C8-C9-O10 -63°; C8-C9-O10-H23 -179°; C7-C8-C11-F12 -63°,5.4
4,C5-C6-C7-C8 71°; C6-C7-C8-C9 69°; C7-C8-C9-O10 -176°; C8-C9-O10-H23 79°; C7-C8-C11-F12 63°,5.7
5,C5-C6-C7-C8 68°; C6-C7-C8-C9 67°; C7-C8-C9-O10 -161°; C8-C9-O10-H23 -58°; C7-C8-C11-F12 65°,8.2

### O=C(/C=N/O)c1cnc2nnsc2c1

conformer,shape,ΔE (kJ/mol)
1,O1-C2-C3-N4 163°; C3-N4-O5-H16 179°; O1-C2-C6-C7 152°,0.0
2,O1-C2-C3-N4 165°; C3-N4-O5-H16 178°; O1-C2-C6-C7 -22°,0.5

### O=C(/C=N\O)c1cnc2nnsc2c1

conformer,shape,ΔE (kJ/mol)
1,O1-C2-C3-N4 122°; C3-N4-O5-H16 -179°; O1-C2-C6-C7 169°,0.0
2,O1-C2-C3-N4 119°; C3-N4-O5-H16 -177°; O1-C2-C6-C7 -7°,1.4

### CC(=O)/C=C/[C@@H](O)Br

conformer,shape,ΔE (kJ/mol)
1,C1-C2-C4-C5 1°; C4-C5-C6-O7 -2°; C5-C6-O7-H15 -178°,0.0
2,C1-C2-C4-C5 179°; C4-C5-C6-O7 -3°; C5-C6-O7-H15 -179°,0.0
3,C1-C2-C4-C5 -180°; C4-C5-C6-O7 135°; C5-C6-O7-H15 179°,4.3
4,C1-C2-C4-C5 -2°; C4-C5-C6-O7 125°; C5-C6-O7-H15 -63°,15.7